**Enthalpies of isomers, computed (gas phase, 298.15 K, from a machine-learned potential, ±0.4 kcal/mol)**

C14H23BrF3NO

isomer	relative enthalpy (kcal/mol)
CC[C@]12[C@H](CC[C@@H](Br)C[C@H]1OC(F)(F)F)CC[C@@H]2NC	3.1
CC[C@]12[C@H](CC[C@@H](Br)C[C@H]1OC(F)(F)F)CC[C@H]2NC	1.8
CC[C@]12[C@H](CC[C@H](Br)C[C@@H]1OC(F)(F)F)CC[C@@H]2NC	1.0
CC[C@]12[C@H](CC[C@H](Br)C[C@H]1OC(F)(F)F)CC[C@@H]2NC	0.0

C6H10ClNO

isomer	relative enthalpy (kcal/mol)
CN(/C=C/[C@H]1CO1)CCl	64.2
O=C(CCl)NCC1CC1	29.0
O=C(CC1CC1)NCCl	28.1
NC[C@H]1CC[C@H](Cl)C1=O	20.1
CC(=O)N/C=C\CCCl	16.7
C=CC[C@H](Cl)CC(N)=O	15.6
CCN1C[C@H](Cl)CC1=O	7.0
NC(=O)[C@H]1CCC[C@@H]1Cl	0.0